Distorted molecules: calculated positions (Å) and forces (kJ/mol/Å, ±0.9); atoms in the order of the SMILES, hydrogens last

COCC(=O)C(=O)CS

Energy above the relaxed shape: 427.8 kJ/mol

C1: at (0.079, 2.348, 1.318); force (-457.6, 655.0, 286.2)
O2: at (1.220, 1.835, 1.130); force (429.7, -556.6, -131.5)
C3: at (1.024, 0.426, 1.051); force (-162.4, -184.5, 26.7)
C4: at (0.503, -0.172, -0.312); force (-184.6, 392.8, 29.8)
O5: at (0.150, 0.609, -1.191); force (52.2, -14.0, -13.2)
C6: at (0.188, -1.556, -0.560); force (552.3, -466.2, 744.9)
O7: at (0.783, -2.403, 0.436); force (-330.3, 376.8, -480.2)
C8: at (-0.295, -2.049, -1.759); force (-655.3, -860.1, 850.9)
S9: at (-2.323, -1.876, -1.477); force (209.5, 167.5, -67.9)
H10: at (-0.435, 2.105, 2.259); force (17.2, -43.3, 9.6)
H11: at (-0.631, 2.306, 0.562); force (-123.0, -64.0, -177.0)
H12: at (0.270, 3.459, 1.414); force (-43.1, -74.9, 1.4)
H13: at (0.365, -0.113, 1.919); force (140.3, 168.7, -174.2)
H14: at (1.952, -0.005, 1.064); force (248.7, -103.7, 77.5)
H15: at (-0.095, -1.688, -2.545); force (256.0, 506.3, -1018.7)
H16: at (-0.389, -3.211, -1.777); force (101.3, 205.4, 5.3)
H17: at (-2.170, -0.522, -1.767); force (-50.7, -105.0, 30.3)

CCO/C=C\COC

Energy above the relaxed shape: 908.6 kJ/mol

C1: at (-2.443, -1.504, -0.776); force (-633.8, 15.8, -366.3)
C2: at (-2.015, -1.099, 0.588); force (870.3, -596.1, -923.9)
O3: at (-0.747, -0.296, 0.336); force (-1414.7, -1233.7, -2114.3)
C4: at (-0.261, 0.231, 1.111); force (1425.6, 1093.2, 2395.5)
C5: at (0.835, 1.111, 1.155); force (-260.2, -232.8, 279.2)
C6: at (1.189, 1.805, -0.058); force (-35.8, 429.5, 482.1)
O7: at (2.428, 1.643, -0.462); force (378.0, -409.7, -129.1)
C8: at (2.623, 0.128, -0.752); force (-205.2, 225.0, -396.2)
H9: at (-3.394, -2.450, -0.912); force (268.4, 261.9, 128.5)
H10: at (-2.988, -0.696, -1.431); force (116.6, -110.0, 122.6)
H11: at (-1.713, -1.950, -1.402); force (109.9, -8.8, -10.4)
H12: at (-2.589, -0.684, 1.149); force (-612.9, 436.4, 677.2)
H13: at (-1.494, -2.049, 0.589); force (-12.6, -37.1, 315.3)
H14: at (-0.476, -0.503, 2.286); force (68.2, 235.5, -179.4)
H15: at (1.182, 1.314, 2.195); force (-6.6, 0.4, -118.6)
H16: at (1.150, 2.892, 0.288); force (-25.9, -73.5, -114.4)
H17: at (0.406, 1.566, -0.634); force (-236.8, -44.7, -351.6)
H18: at (2.434, -0.704, -0.016); force (-13.3, 154.0, -42.7)
H19: at (1.807, 0.118, -1.835); force (216.5, -84.2, 320.0)
H20: at (3.614, 0.106, -1.193); force (4.1, -21.0, 26.3)

COC(=O)/C=C/c1cccc(CCl)c1

Energy above the relaxed shape: 37.0 kJ/mol

C1: at (-0.151, 4.194, -3.131); force (243.7, 205.8, 157.9)
O2: at (0.028, 3.381, -1.959); force (-49.3, -97.3, -125.5)
C3: at (-0.269, 2.086, -2.241); force (-74.9, -37.0, -98.2)
O4: at (-0.656, 1.655, -3.332); force (79.1, 112.6, 160.2)
C5: at (-0.127, 1.274, -1.044); force (7.7, -150.7, 82.6)
C6: at (-0.359, -0.058, -1.094); force (12.7, 28.9, -2.5)
C7: at (-0.226, -1.043, 0.007); force (-62.9, 54.0, -182.1)
C8: at (-0.545, -2.374, -0.280); force (6.6, -54.5, 95.7)
C9: at (-0.464, -3.323, 0.751); force (26.8, -67.5, -76.6)
C10: at (0.016, -2.974, 2.015); force (-91.3, -35.8, -112.8)
C11: at (0.288, -1.652, 2.242); force (76.2, 143.1, 168.2)
C12: at (0.743, -1.224, 3.625); force (-1.1, -62.3, -14.6)
Cl13: at (2.565, -1.281, 3.776); force (-70.9, 7.4, -3.7)
C14: at (0.159, -0.671, 1.269); force (10.3, -136.3, 8.8)
H15: at (0.153, 5.205, -2.738); force (-37.1, -83.9, -63.8)
H16: at (0.543, 3.919, -3.917); force (-14.8, -23.5, -8.4)
H17: at (-1.139, 4.236, -3.449); force (-161.7, -25.4, -55.6)
H18: at (0.178, 1.713, -0.104); force (3.8, 36.5, -20.3)
H19: at (-0.671, -0.446, -2.059); force (2.0, -8.4, 4.1)
H20: at (-0.852, -2.689, -1.271); force (-0.3, 18.6, 7.2)
H21: at (-0.690, -4.376, 0.515); force (4.0, 62.1, 22.0)
H22: at (0.069, -3.711, 2.790); force (18.0, -14.9, 27.0)
H23: at (0.335, -1.921, 4.362); force (31.0, 14.2, -1.9)
H24: at (0.416, -0.224, 3.886); force (19.9, 9.0, -11.6)
H25: at (0.421, 0.327, 1.458); force (22.7, 105.2, 44.2)

O=[N+]([O-])CCCP(=O)(O)O

Energy above the relaxed shape: 1066.1 kJ/mol

O1: at (-0.286, -1.171, 3.065); force (-5.5, -112.0, -419.3)
N2: at (-0.227, -1.324, 1.740); force (-374.0, 198.5, 403.3)
O3: at (-1.157, -1.727, 1.023); force (66.3, -9.9, 158.9)
C4: at (0.901, -0.703, 1.125); force (36.2, -300.1, -333.7)
C5: at (0.719, 0.760, 0.549); force (1370.6, -348.7, 1643.5)
C6: at (-0.323, 0.962, -0.057); force (-1491.0, 374.3, -753.6)
P7: at (-0.211, 0.417, -1.679); force (-465.8, -617.3, -581.6)
O8: at (0.924, 0.593, -2.578); force (12.9, 86.0, 85.0)
O9: at (-0.626, -1.419, -1.562); force (469.5, 367.5, -965.4)
O10: at (-1.784, 0.683, -2.429); force (484.6, 304.4, -179.3)
H11: at (0.805, -1.386, 0.143); force (183.5, 97.9, 178.4)
H12: at (1.552, -1.008, 1.966); force (129.1, 114.5, -136.2)
H13: at (1.747, 1.117, 0.435); force (-54.3, 3.2, -132.3)
H14: at (0.741, 1.193, 1.869); force (-60.3, -8.0, -314.9)
H15: at (-0.387, 2.026, -0.378); force (-74.4, 6.1, 73.0)
H16: at (-1.490, 0.526, 0.294); force (337.4, 143.8, -56.4)
H17: at (-0.883, -1.350, -0.775); force (-376.4, -43.8, 998.0)
H18: at (-1.156, 1.576, -3.569); force (-188.8, -256.4, 332.3)

C#CC/C=C\P

Energy above the relaxed shape: 228.1 kJ/mol

C1: at (0.045, -2.815, 1.576); force (-67.2, 411.0, -143.2)
C2: at (-0.138, -1.702, 1.124); force (-5.3, -32.7, 43.6)
C3: at (-0.434, -0.341, 0.592); force (-601.5, -320.5, 646.1)
C4: at (0.662, 0.328, 0.273); force (646.3, 153.4, -402.4)
C5: at (0.745, 0.992, -0.872); force (357.6, 295.9, -234.9)
P6: at (-0.658, 1.436, -1.894); force (-160.8, 33.4, 48.6)
H7: at (0.215, -3.763, 1.786); force (62.2, -341.7, 97.4)
H8: at (-1.247, -0.568, -0.098); force (-14.6, 116.5, -12.3)
H9: at (-0.731, 0.310, 1.634); force (-59.0, -174.0, -231.6)
H10: at (1.575, -0.104, 0.648); force (37.4, 61.3, 57.3)
H11: at (1.832, 1.432, -1.397); force (-294.2, -141.2, 196.8)
H12: at (-0.236, 2.591, -2.549); force (55.0, 14.7, -10.2)
H13: at (-1.415, 2.264, -0.938); force (44.2, -76.2, -55.0)

N#CCC(=C=O)CF

Energy above the relaxed shape: 654.0 kJ/mol

N1: at (-2.999, -0.619, 0.450); force (427.5, 50.2, 93.5)
C2: at (-1.831, -0.545, 0.735); force (-241.7, -122.6, 17.3)
C3: at (-0.362, -0.623, 1.117); force (143.9, -388.6, -629.5)
C4: at (0.402, -0.011, -0.208); force (153.4, -516.9, -82.0)
C5: at (1.557, -1.018, -0.878); force (-1759.1, 2528.9, 1991.6)
O6: at (1.954, -1.709, -1.450); force (1339.2, -2189.3, -1783.0)
C7: at (0.163, 1.366, -0.783); force (57.4, -815.7, -287.7)
F8: at (0.803, 2.150, -0.090); force (304.0, 714.5, 448.3)
H9: at (0.240, -1.750, 1.225); force (-252.3, 287.3, 1.6)
H10: at (-0.017, -0.020, 1.809); force (62.1, 250.9, 403.2)
H11: at (-0.885, 1.390, -0.816); force (-148.8, 108.3, -40.3)
H12: at (0.730, 1.175, -1.686); force (-85.5, 93.0, -133.0)